Relaxed molecules, calculated positions (Å). Atoms in the order of the SMILES, hydrogens last

O1: at (-3.038, 0.064, 1.539)
C2: at (-2.511, -0.738, 0.817)
O3: at (-3.203, -1.689, 0.154)
C4: at (-1.025, -0.840, 0.530)
C5: at (-0.760, -0.661, -0.941)
C6: at (0.128, 0.211, -1.415)
C7: at (0.978, 1.098, -0.561)
C8: at (2.468, 0.783, -0.749)
O9: at (2.799, -0.536, -0.369)
C10: at (0.619, 0.997, 0.890)
C11: at (-0.260, 0.125, 1.383)
H12: at (-4.132, -1.551, 0.375)
H13: at (-0.757, -1.869, 0.800)
H14: at (-1.327, -1.288, -1.615)
H15: at (0.281, 0.274, -2.486)
H16: at (0.848, 2.137, -0.885)
H17: at (2.736, 0.872, -1.801)
H18: at (3.059, 1.513, -0.186)
H19: at (2.436, -0.685, 0.509)
H20: at (1.130, 1.671, 1.567)
H21: at (-0.472, 0.110, 2.444)

Bonds of each atom but hydrogen, with their lengths:
O1: C2 1.201
C2: O1 1.201, O3 1.350, C4 1.517
O3: C2 1.350, H12 0.965
C4: C2 1.517, C5 1.505, C11 1.498, H13 1.097
C5: C4 1.505, C6 1.332, H14 1.081
C6: C5 1.332, C7 1.496, H15 1.084
C7: C6 1.496, C8 1.534, C10 1.498, H16 1.096
C8: C7 1.534, O9 1.412, H17 1.089, H18 1.095
O9: C8 1.412, H19 0.962
C10: C7 1.498, C11 1.333, H20 1.083
C11: C4 1.498, C10 1.333, H21 1.082

Double bonds: O1=C2, C5=C6, C10=C11

SMILES: O=C(O)[C@H]1C=C[C@H](CO)C=C1

C1: at (-0.941, -3.392, -2.981)
O2: at (-1.161, -1.995, -2.951)
C3: at (-1.182, -1.403, -1.730)
C4: at (-1.434, -0.028, -1.726)
C5: at (-1.476, 0.664, -0.531)
C6: at (-1.270, 0.012, 0.690)
C7: at (-1.238, 0.810, 1.969)
C8: at (0.033, 1.631, 2.012)
O9: at (-0.003, 2.847, 1.962)
C10: at (1.353, 0.899, 2.056)
C11: at (2.023, 0.797, 0.675)
C12: at (2.090, 2.126, -0.066)
O13: at (2.619, 3.171, 0.730)
C14: at (-1.024, -1.354, 0.671)
C15: at (-0.979, -2.071, -0.526)
H16: at (-0.978, -3.678, -4.028)
H17: at (0.036, -3.649, -2.568)
H18: at (-1.719, -3.924, -2.431)
H19: at (-1.594, 0.471, -2.670)
H20: at (-1.668, 1.729, -0.538)
H21: at (-2.083, 1.492, 2.034)
H22: at (-1.258, 0.136, 2.827)
H23: at (2.008, 1.463, 2.720)
H24: at (1.220, -0.102, 2.466)
H25: at (3.035, 0.419, 0.828)
H26: at (1.491, 0.075, 0.051)
H27: at (1.097, 2.397, -0.436)
H28: at (2.744, 2.025, -0.930)
H29: at (1.907, 3.444, 1.320)
H30: at (-0.862, -1.881, 1.603)
H31: at (-0.788, -3.132, -0.501)

Bonds of each atom but hydrogen, with their lengths:
C1: O2 1.415, H16 1.086, H17 1.091, H18 1.091
O2: C1 1.415, C3 1.357
C3: O2 1.357, C4 1.398, C15 1.392
C4: C3 1.398, C5 1.382, H19 1.080
C5: C4 1.382, C6 1.399, H20 1.082
C6: C5 1.399, C7 1.508, C14 1.388
C7: C6 1.508, C8 1.514, H21 1.088, H22 1.091
C8: C7 1.514, O9 1.218, C10 1.510
O9: C8 1.218
C10: C8 1.510, C11 1.538, H23 1.090, H24 1.090
C11: C10 1.538, C12 1.523, H25 1.091, H26 1.093
C12: C11 1.523, O13 1.416, H27 1.094, H28 1.088
O13: C12 1.416, H29 0.964
C14: C6 1.388, C15 1.396, H30 1.083
C15: C3 1.392, C14 1.396, H31 1.078

Double bond: C8=O9
Aromatic bonds: C3:C4, C3:C15, C4:C5, C5:C6, C6:C14, C14:C15

SMILES: COc1ccc(CC(=O)CCCO)cc1

C1: at (2.494, -0.681, -0.993)
C2: at (1.385, -0.620, -0.520)
C3: at (0.114, -0.499, 0.041)
C4: at (-1.072, -0.938, 0.326)
C5: at (-0.781, 0.459, 0.797)
C6: at (-1.363, 1.588, 0.096)
N7: at (-1.830, 2.488, -0.463)
H8: at (3.467, -0.743, -1.414)
H9: at (-1.823, -1.703, 0.286)
H10: at (-0.591, 0.648, 1.846)

Bonds of each atom but hydrogen, with their lengths:
C1: C2 1.207, H8 1.062
C2: C1 1.207, C3 1.395
C3: C2 1.395, C4 1.296, C5 1.513
C4: C3 1.296, C5 1.503, H9 1.073
C5: C3 1.513, C4 1.503, C6 1.451, H10 1.083
C6: C5 1.451, N7 1.158
N7: C6 1.158

Double bond: C3=C4
Triple bonds: C1#C2, C6#N7

SMILES: C#CC1=C[C@@H]1C#N

C1: at (-1.701, 1.307, 4.106)
C2: at (-1.442, 1.054, 2.957)
C3: at (-1.105, 0.711, 1.578)
C4: at (-0.481, -0.689, 1.487)
C5: at (-0.042, -1.008, 0.094)
C6: at (1.102, -0.273, -0.540)
C7: at (0.639, 0.637, -1.675)
C8: at (1.529, 0.703, -2.882)
O9: at (-0.377, 1.284, -1.572)
N10: at (-0.690, -1.920, -0.523)
O11: at (-0.184, -2.090, -1.828)
H12: at (-1.939, 1.541, 5.114)
H13: at (-1.998, 0.749, 0.955)
H14: at (-0.423, 1.459, 1.173)
H15: at (0.381, -0.738, 2.156)
H16: at (-1.202, -1.435, 1.812)
H17: at (1.835, -0.987, -0.916)
H18: at (1.595, 0.360, 0.200)
H19: at (1.560, -0.282, -3.347)
H20: at (1.152, 1.439, -3.585)
H21: at (2.547, 0.955, -2.583)
H22: at (-0.754, -2.778, -2.177)

Bonds of each atom but hydrogen, with their lengths:
C1: C2 1.205, H12 1.062
C2: C1 1.205, C3 1.460
C3: C2 1.460, C4 1.535, H13 1.090, H14 1.090
C4: C3 1.535, C5 1.495, H15 1.092, H16 1.087
C5: C4 1.495, C6 1.500, N10 1.278
C6: C5 1.500, C7 1.527, H17 1.090, H18 1.091
C7: C6 1.527, C8 1.501, O9 1.209
C8: C7 1.501, H19 1.090, H20 1.085, H21 1.091
O9: C7 1.209
N10: C5 1.278, O11 1.410
O11: N10 1.410, H22 0.959

Double bonds: C5=N10, C7=O9
Triple bond: C1#C2

SMILES: C#CCC/C(CC(C)=O)=N/O

C1: at (-1.614, 1.445, 1.317)
C2: at (-0.950, 0.285, 1.320)
C3: at (-0.491, -0.365, 2.592)
C4: at (-0.662, -0.432, 0.025)
C5: at (0.713, -0.127, -0.593)
N6: at (0.812, 1.301, -0.861)
C7: at (1.797, -0.602, 0.299)
N8: at (2.681, -0.965, 0.952)
C9: at (0.892, -0.882, -1.936)
N10: at (-0.059, -0.545, -2.970)
H11: at (-1.826, 1.971, 2.239)
H12: at (-1.971, 1.887, 0.396)
H13: at (-0.963, -1.342, 2.703)
H14: at (-0.753, 0.243, 3.456)
H15: at (0.586, -0.529, 2.596)
H16: at (-0.736, -1.512, 0.171)
H17: at (-1.400, -0.135, -0.720)
H18: at (1.759, 1.550, -1.115)
H19: at (0.565, 1.830, -0.033)
H20: at (1.898, -0.659, -2.297)
H21: at (0.854, -1.954, -1.744)
H22: at (-0.972, -0.927, -2.770)
H23: at (-0.156, 0.461, -3.029)

Bonds of each atom but hydrogen, with their lengths:
C1: C2 1.337, H11 1.082, H12 1.082
C2: C1 1.337, C3 1.500, C4 1.508
C3: C2 1.500, H13 1.091, H14 1.088, H15 1.089
C4: C2 1.508, C5 1.538, H16 1.092, H17 1.090
C5: C4 1.538, N6 1.456, C7 1.482, C9 1.551
N6: C5 1.456, H18 1.012, H19 1.013
C7: C5 1.482, N8 1.157
N8: C7 1.157
C9: C5 1.551, N10 1.445, H20 1.092, H21 1.090
N10: C9 1.445, H22 1.010, H23 1.012

Double bond: C1=C2
Triple bond: C7#N8

SMILES: C=C(C)C[C@@](N)(C#N)CN

N1: at (1.976, 3.963, 1.925)
C2: at (1.316, 2.859, 1.396)
C3: at (0.034, 2.985, 0.856)
C4: at (-0.641, 1.873, 0.378)
C5: at (-0.065, 0.602, 0.436)
C6: at (-0.771, -0.575, -0.065)
C7: at (-0.302, -1.747, -0.631)
C8: at (-1.474, -2.470, -0.908)
O9: at (-1.625, -3.728, -1.444)
C10: at (-0.728, -4.115, -2.370)
F11: at (-1.127, -5.276, -2.851)
F12: at (0.497, -4.276, -1.860)
F13: at (-0.622, -3.247, -3.374)
N14: at (-2.578, -1.845, -0.557)
N15: at (-2.119, -0.686, -0.045)
C16: at (1.215, 0.480, 0.980)
C17: at (1.898, 1.589, 1.450)
H18: at (2.978, 3.884, 1.950)
H19: at (1.681, 4.850, 1.551)
H20: at (-0.429, 3.962, 0.800)
H21: at (-1.615, 2.005, -0.073)
H22: at (0.717, -2.011, -0.840)
H23: at (-2.774, -0.052, 0.375)
H24: at (1.674, -0.497, 1.046)
H25: at (2.886, 1.473, 1.874)

Bonds of each atom but hydrogen, with their lengths:
N1: C2 1.391, H18 1.005, H19 1.007
C2: N1 1.391, C3 1.397, C17 1.398
C3: C2 1.397, C4 1.386, H20 1.083
C4: C3 1.386, C5 1.397, H21 1.081
C5: C4 1.397, C6 1.461, C16 1.396
C6: C5 1.461, C7 1.383, N15 1.353
C7: C6 1.383, C8 1.405, H22 1.073
C8: C7 1.405, O9 1.376, N14 1.316
O9: C8 1.376, C10 1.346
C10: O9 1.346, F11 1.319, F12 1.337, F13 1.331
F11: C10 1.319
F12: C10 1.337
F13: C10 1.331
N14: C8 1.316, N15 1.348
N15: C6 1.353, N14 1.348, H23 1.004
C16: C5 1.396, C17 1.385, H24 1.081
C17: C2 1.398, C16 1.385, H25 1.081

Aromatic bonds: C2:C3, C2:C17, C3:C4, C4:C5, C5:C16, C6:C7, C6:N15, C7:C8, C8:N14, N14:N15, C16:C17

SMILES: Nc1ccc(-c2cc(OC(F)(F)F)n[nH]2)cc1

F1: at (1.446, 0.552, 3.959)
C2: at (1.046, -0.573, 3.356)
F3: at (2.053, -1.448, 3.431)
F4: at (0.040, -1.071, 4.088)
C5: at (0.625, -0.326, 1.938)
C6: at (0.078, 0.900, 1.580)
C7: at (-0.347, 1.111, 0.277)
C8: at (-0.220, 0.103, -0.682)
C9: at (-0.652, 0.311, -2.060)
C10: at (-1.122, -0.543, -3.031)
N11: at (-1.392, 0.168, -4.159)
N12: at (-1.110, 1.420, -3.945)
N13: at (-0.673, 1.515, -2.681)
C14: at (0.329, -1.126, -0.308)
C15: at (0.746, -1.343, 0.996)
H16: at (-0.017, 1.685, 2.317)
H17: at (-0.797, 2.058, 0.014)
H18: at (-1.302, -1.602, -2.977)
H19: at (-0.357, 2.405, -2.338)
H20: at (0.448, -1.904, -1.049)
H21: at (1.178, -2.291, 1.277)

Bonds of each atom but hydrogen, with their lengths:
F1: C2 1.338
C2: F1 1.338, F3 1.336, F4 1.340, C5 1.500
F3: C2 1.336
F4: C2 1.340
C5: C2 1.500, C6 1.389, C15 1.392
C6: C5 1.389, C7 1.387, H16 1.081
C7: C6 1.387, C8 1.397, H17 1.081
C8: C7 1.397, C9 1.459, C14 1.397
C9: C8 1.459, C10 1.376, N13 1.355
C10: C9 1.376, N11 1.360, H18 1.076
N11: C10 1.360, N12 1.301
N12: N11 1.301, N13 1.341
N13: C9 1.355, N12 1.341, H19 1.005
C14: C8 1.397, C15 1.386, H20 1.081
C15: C5 1.392, C14 1.386, H21 1.079

Aromatic bonds: C5:C6, C5:C15, C6:C7, C7:C8, C8:C14, C9:C10, C9:N13, C10:N11, N11:N12, N12:N13, C14:C15

SMILES: FC(F)(F)c1ccc(-c2cnn[nH]2)cc1

C1: at (1.495, 1.700, 2.890)
N2: at (2.223, 0.693, 2.146)
C3: at (2.080, 0.553, 0.891)
C4: at (2.808, -0.618, 0.281)
F5: at (3.370, -0.262, -0.941)
C6: at (1.215, 1.342, -0.067)
C7: at (0.009, 0.531, -0.476)
C8: at (-1.057, 0.358, 0.404)
C9: at (-2.155, -0.418, 0.048)
C10: at (-2.217, -1.046, -1.195)
C11: at (-3.407, -1.874, -1.592)
C12: at (-1.145, -0.876, -2.071)
C13: at (-0.047, -0.101, -1.718)
H14: at (0.837, 1.189, 3.592)
H15: at (0.898, 2.390, 2.292)
H16: at (2.209, 2.272, 3.479)
H17: at (2.112, -1.435, 0.088)
H18: at (3.599, -0.944, 0.949)
H19: at (1.813, 1.571, -0.949)
H20: at (0.905, 2.284, 0.375)
H21: at (-1.030, 0.831, 1.377)
H22: at (-2.973, -0.539, 0.746)
H23: at (-4.077, -2.027, -0.748)
H24: at (-3.973, -1.386, -2.385)
H25: at (-3.098, -2.850, -1.962)
H26: at (-1.169, -1.356, -3.041)
H27: at (0.777, 0.015, -2.411)

Bonds of each atom but hydrogen, with their lengths:
C1: N2 1.448, H14 1.089, H15 1.091, H16 1.088
N2: C1 1.448, C3 1.271
C3: N2 1.271, C4 1.508, C6 1.513
C4: C3 1.508, F5 1.391, H17 1.090, H18 1.085
F5: C4 1.391
C6: C3 1.513, C7 1.510, H19 1.090, H20 1.086
C7: C6 1.510, C8 1.393, C13 1.395
C8: C7 1.393, C9 1.391, H21 1.082
C9: C8 1.391, C10 1.394, H22 1.082
C10: C9 1.394, C11 1.503, C12 1.395
C11: C10 1.503, H23 1.088, H24 1.090, H25 1.089
C12: C10 1.395, C13 1.390, H26 1.083
C13: C7 1.395, C12 1.390, H27 1.083

Double bond: N2=C3
Aromatic bonds: C7:C8, C7:C13, C8:C9, C9:C10, C10:C12, C12:C13

SMILES: C/N=C(/CF)Cc1ccc(C)cc1